Enthalpies of isomers, calculated (gas phase, 298.15 K, ±0.3 kcal/mol)

C6H11ClOS:

{"isomer": "C=CCC[C@H](Cl)[S@@](C)=O", "delta_h_relative_to_the_lowest_isomer_listed_kcal_per_mol": 0.0}
{"isomer": "C=CCC[C@H](Cl)[S@](C)=O", "delta_h_relative_to_the_lowest_isomer_listed_kcal_per_mol": 0.7}

C16H16N4O4:

{"isomer": "COC(=O)[C@H]1[C@H](/C=N/O)[C@H]1NC(=O)c1nccc2ncc(C)cc12", "delta_h_relative_to_the_lowest_isomer_listed_kcal_per_mol": 0.0}
{"isomer": "COC(=O)[C@H]1[C@H](/C=N/O)[C@@H]1NC(=O)c1nccc2ncc(C)cc12", "delta_h_relative_to_the_lowest_isomer_listed_kcal_per_mol": 0.1}
{"isomer": "COC(=O)[C@H]1[C@H](/C=N\\O)[C@@H]1NC(=O)c1nccc2ncc(C)cc12", "delta_h_relative_to_the_lowest_isomer_listed_kcal_per_mol": 1.2}
{"isomer": "COC(=O)[C@H]1[C@@H](/C=N/O)[C@H]1NC(=O)c1nccc2ncc(C)cc12", "delta_h_relative_to_the_lowest_isomer_listed_kcal_per_mol": 1.5}

C14H17NS:

{"isomer": "C(#CC1C[C@H]2CCCC[C@@H]2C1)c1ccsn1", "delta_h_relative_to_the_lowest_isomer_listed_kcal_per_mol": 0.0}
{"isomer": "C(#C[C@H]1C[C@@H]2CCCC[C@@H]2C1)c1ccsn1", "delta_h_relative_to_the_lowest_isomer_listed_kcal_per_mol": 0.8}
{"isomer": "C(#C[C@@H]1C[C@@H]2CCCC[C@@H]2C1)c1ccsn1", "delta_h_relative_to_the_lowest_isomer_listed_kcal_per_mol": 0.9}